Bond dissociation enthalpies, calculated (isolated molecules, 298.15 K, from a machine-learned potential, ±0.6 kcal/mol):

**NCC(Cl)NC(=O)c1ccccc1**

bond: radicals formed | bond dissociation enthalpy (kcal/mol)
C-H: NCC(Cl)NC(=O)c1cc[c]cc1 + [H] | 112.9
C-H: NCC(Cl)NC(=O)c1c[c]ccc1 + [H] | 112.9
C-H: NCC(Cl)NC(=O)c1[c]cccc1 + [H] | 111.0
N-H: NCC(Cl)[N]C(=O)c1ccccc1 + [H] | 109.9
C-C: NCC(Cl)N[C]=O + [c]1ccccc1 | 102.3
N-H: [NH]CC(Cl)NC(=O)c1ccccc1 + [H] | 102.2
C-N: [NH]C(Cl)CN + O=[C]c1ccccc1 | 98.0
C-H: NC[C](Cl)NC(=O)c1ccccc1 + [H] | 97.3
C-N: NC[CH]Cl + [NH]C(=O)c1ccccc1 | 96.7
C-H: N[CH]C(Cl)NC(=O)c1ccccc1 + [H] | 94.0
C-N: [NH2] + [CH2]C(Cl)NC(=O)c1ccccc1 | 89.8
C-C: [CH2]N + O=C(N[CH]Cl)c1ccccc1 | 82.3
C-Cl: NC[CH]NC(=O)c1ccccc1 + [Cl] | 79.6

**NCC(F)NC(=O)c1ccccc1**

C-H: NCC(F)NC(=O)c1cc[c]cc1 + [H] | 112.9
C-H: NCC(F)NC(=O)c1c[c]ccc1 + [H] | 112.8
C-F: NC[CH]NC(=O)c1ccccc1 + [F] | 111.2
C-H: NCC(F)NC(=O)c1[c]cccc1 + [H] | 111.1
N-H: NCC(F)[N]C(=O)c1ccccc1 + [H] | 109.9
N-H: [NH]CC(F)NC(=O)c1ccccc1 + [H] | 103.5
C-N: NC[CH]F + [NH]C(=O)c1ccccc1 | 102.2
C-C: NCC(F)N[C]=O + [c]1ccccc1 | 101.8
C-H: NC[C](F)NC(=O)c1ccccc1 + [H] | 100.4
C-N: [NH]C(F)CN + O=[C]c1ccccc1 | 97.6
C-H: N[CH]C(F)NC(=O)c1ccccc1 + [H] | 94.1
C-N: [NH2] + [CH2]C(F)NC(=O)c1ccccc1 | 90.3
C-C: [CH2]N + O=C(N[CH]F)c1ccccc1 | 87.0